## Interaction energies (computed, isolated molecules, molecules kept rigid in the shapes that they have in contact, zero with the same shapes far apart, ±0.1 kcal/mol)

### c1ccccc1 (benzene) and [H][H] (hydrogen), C···H

distance (Å),interaction energy (kcal/mol)
2.64,-0.4
2.84,-0.9
3.04,-1.0
3.24,-1.0
3.44,-0.8
3.74,-0.7
4.04,-0.5
4.54,-0.3
5.04,-0.2
6.04,-0.1
7.04,0.0
9.04,0.0

### CC=O (acetaldehyde) and CC=O (acetaldehyde), C···O

distance (Å),interaction energy (kcal/mol)
2.41,-2.3
2.61,-4.5
2.81,-5.0
3.01,-4.8
3.21,-4.2
3.51,-3.3
3.81,-2.5
4.31,-1.7
4.81,-1.1
5.81,-0.6
6.81,-0.3
8.81,-0.2

### Oc1cc[nH]n1 and c1ccncc1 (pyridine), H···N

distance (Å),interaction energy (kcal/mol)
1.54,-3.4
1.74,-8.5
1.94,-9.6
2.14,-9.0
2.34,-7.8
2.64,-5.9
2.94,-4.4
3.44,-2.6
3.94,-1.6
4.94,-0.7
5.94,-0.4
7.94,-0.1

### COC (dimethyl ether) and C[N+](=O)[O-] (nitromethane), O···N

distance (Å),interaction energy (kcal/mol)
2.53,-2.6
2.73,-5.3
2.93,-5.9
3.13,-5.6
3.33,-4.9
3.63,-3.8
3.93,-2.9
4.43,-1.8
4.93,-1.2
5.93,-0.5
6.93,-0.3
8.93,-0.1

### CC=O (acetaldehyde) and CC(=O)O (acetic acid), O···H

distance (Å),interaction energy (kcal/mol)
1.36,-2.3
1.56,-9.2
1.76,-10.7
1.96,-9.9
2.16,-8.5
2.46,-6.3
2.76,-4.6
3.26,-2.7
3.76,-1.7
4.76,-0.8
5.76,-0.4
7.76,-0.1

### N#CCCC#N and C=C (ethylene), C···C

distance (Å),interaction energy (kcal/mol)
3.12,-2.1
3.32,-3.1
3.52,-3.4
3.72,-3.2
3.92,-2.9
4.22,-2.3
4.52,-1.8
5.02,-1.1
5.52,-0.7
6.52,-0.3
7.52,-0.1
9.52,0.0